Calculated enthalpies of homolysis (gas phase, 298.15 K, some bonds left out, ±0.5 kcal/mol)

CC(C)(C)C1CCCSC1

bond: radicals formed | enthalpy of homolysis (kcal/mol)
C-C: [CH3] (methyl radical) + C[C](C)C1CCCSC1 | 85.0
C-C: C[C](C)C (tert-butyl radical) + [CH]1CCCSC1 | 82.0
C-H: [CH2]C(C)(C)C1CCCSC1 + [H] (hydrogen atom) | 101.4
C-H: CC(C)(C)[C]1CCCSC1 + [H] (hydrogen atom) | 96.9
C-H: CC(C)(C)C1[CH]CCSC1 + [H] (hydrogen atom) | 98.3
C-H: CC(C)(C)C1C[CH]CSC1 + [H] (hydrogen atom) | 97.9
C-H: CC(C)(C)C1[CH]SCCC1 + [H] (hydrogen atom) | 92.7

OCc1coc(Br)n1

C-O: [OH] (hydroxyl radical) + [CH2]c1coc(Br)n1 | 82.5
C-C: [CH2]O + Brc1n[c]co1 | 107.8
C-Br: OCc1co[c]n1 + [Br] (bromine atom) | 84.1
O-H: [O]Cc1coc(Br)n1 + [H] (hydrogen atom) | 105.9
C-H: O[CH]c1coc(Br)n1 + [H] (hydrogen atom) | 83.0
C-H: OCc1[c]oc(Br)n1 + [H] (hydrogen atom) | 122.1

CC(C)C=C([SiH3])C1CC1

C-C: [CH3] (methyl radical) + C[CH]C=C([SiH3])C1CC1 | 71.5
C-C: C[CH]C (isopropyl radical) + [CH]=C([SiH3])C1CC1 | 95.6
C-Si: CC(C)C=[C]C1CC1 + [SiH3] | 91.8
C-C: CC(C)C=[C][SiH3] + [CH]1CC1 | 100.5
C-H: [CH2]C(C)C=C([SiH3])C1CC1 + [H] (hydrogen atom) | 101.8
C-H: C[C](C)C=C([SiH3])C1CC1 + [H] (hydrogen atom) | 83.2
C-H: CC(C)[C]=C([SiH3])C1CC1 + [H] (hydrogen atom) | 104.8
Si-H: CC(C)C=C([SiH2])C1CC1 + [H] (hydrogen atom) | 89.6
C-H: CC(C)C=C([SiH3])[C]1CC1 + [H] (hydrogen atom) | 93.9
C-H: CC(C)C=C([SiH3])C1[CH]C1 + [H] (hydrogen atom) | 108.3

CC(=O)CCC=C[N+](=O)[O-]

C-C: [CH3] (methyl radical) + O=[C]CCC=C[N+](=O)[O-] | 85.6
C-C: C[C]=O (acetyl radical) + [CH2]CC=C[N+](=O)[O-] | 84.3
C-C: [CH2]C(C)=O + [CH2]C=C[N+](=O)[O-] | 68.9
C-C: [CH2]CC(C)=O + [CH]=C[N+](=O)[O-] | 104.8
C-H: [CH2]C(=O)CCC=C[N+](=O)[O-] + [H] (hydrogen atom) | 96.4
C-H: CC(=O)[CH]CC=C[N+](=O)[O-] + [H] (hydrogen atom) | 93.3
C-H: CC(=O)C[CH]C=C[N+](=O)[O-] + [H] (hydrogen atom) | 85.2
C-H: CC(=O)CC[C]=C[N+](=O)[O-] + [H] (hydrogen atom) | 109.1
C-H: CC(=O)CCC=[C][N+](=O)[O-] + [H] (hydrogen atom) | 116.4
C-N: [CH]=CCCC(C)=O + O=[N+][O-] | 72.1

O=S(=O)(c1nncc2ccccc12)C1CCNC2NCCC2CC1

C-S: O=[S](=O)C1CCNC2NCCC2CC1 + [c]1nncc2ccccc12 | 74.7
C-S: O=[S](=O)c1nncc2ccccc12 + [CH]1CCNC2NCCC2CC1 | 73.2
C-H: O=S(=O)(c1nn[c]c2ccccc12)C1CCNC2NCCC2CC1 + [H] (hydrogen atom) | 107.8
C-H: O=S(=O)(c1nncc2[c]cccc12)C1CCNC2NCCC2CC1 + [H] (hydrogen atom) | 113.9
C-H: O=S(=O)(c1nncc2c[c]ccc12)C1CCNC2NCCC2CC1 + [H] (hydrogen atom) | 113.0
C-H: O=S(=O)(c1nncc2cc[c]cc12)C1CCNC2NCCC2CC1 + [H] (hydrogen atom) | 113.1
C-H: O=S(=O)(c1nncc2ccc[c]c12)C1CCNC2NCCC2CC1 + [H] (hydrogen atom) | 114.8
C-H: O=S(=O)([C]1CCNC2NCCC2CC1)c1nncc2ccccc12 + [H] (hydrogen atom) | 93.2
C-H: O=S(=O)(c1nncc2ccccc12)C1[CH]CNC2NCCC2CC1 + [H] (hydrogen atom) | 98.0
C-H: O=S(=O)(c1nncc2ccccc12)C1C[CH]NC2NCCC2CC1 + [H] (hydrogen atom) | 96.7
N-H: O=S(=O)(c1nncc2ccccc12)C1CC[N]C2NCCC2CC1 + [H] (hydrogen atom) | 97.4
C-H: O=S(=O)(c1nncc2ccccc12)C1CCN[C]2NCCC2CC1 + [H] (hydrogen atom) | 90.1
N-H: O=S(=O)(c1nncc2ccccc12)C1CCNC2[N]CCC2CC1 + [H] (hydrogen atom) | 95.1
C-H: O=S(=O)(c1nncc2ccccc12)C1CCNC2N[CH]CC2CC1 + [H] (hydrogen atom) | 92.0
C-H: O=S(=O)(c1nncc2ccccc12)C1CCNC2NC[CH]C2CC1 + [H] (hydrogen atom) | 99.5
C-H: O=S(=O)(c1nncc2ccccc12)C1CCNC2NCC[C]2CC1 + [H] (hydrogen atom) | 96.8
C-H: O=S(=O)(c1nncc2ccccc12)C1C[CH]C2CCNC2NCC1 + [H] (hydrogen atom) | 98.7
C-H: O=S(=O)(c1nncc2ccccc12)C1[CH]CC2CCNC2NCC1 + [H] (hydrogen atom) | 98.2

O=Cc1ccc(-c2ccc(C(F)(F)F)cc2)cc1

C-C: [CH]=O (formyl radical) + FC(F)(F)c1ccc(-c2cc[c]cc2)cc1 | 99.3
C-C: O=Cc1cc[c]cc1 + FC(F)(F)c1cc[c]cc1 | 118.4
C-C: O=Cc1ccc(-c2cc[c]cc2)cc1 + F[C](F)F | 110.6
C-F: O=Cc1ccc(-c2ccc([C](F)F)cc2)cc1 + [F] (fluorine atom) | 118.2
C-H: O=[C]c1ccc(-c2ccc(C(F)(F)F)cc2)cc1 + [H] (hydrogen atom) | 91.1
C-H: O=Cc1[c]cc(-c2ccc(C(F)(F)F)cc2)cc1 + [H] (hydrogen atom) | 115.0
C-H: O=Cc1c[c]c(-c2ccc(C(F)(F)F)cc2)cc1 + [H] (hydrogen atom) | 112.7
C-H: O=Cc1ccc(-c2[c]cc(C(F)(F)F)cc2)cc1 + [H] (hydrogen atom) | 113.1
C-H: O=Cc1ccc(-c2c[c]c(C(F)(F)F)cc2)cc1 + [H] (hydrogen atom) | 114.2

NC(=S)CCC(=O)O

C-N: [NH2] (amino radical) + O=C(O)CC[C]=S | 100.2
C-C: N[C]=S + [CH2]CC(=O)O | 87.2
C-C: [CH2]C(N)=S + [CH2]C(=O)O | 78.9
C-C: [CH2]CC(N)=S + O=[C]O | 95.5
C-O: NC(=S)CC[C]=O + [OH] (hydroxyl radical) | 110.9
N-H: [NH]C(=S)CCC(=O)O + [H] (hydrogen atom) | 98.1
C-H: NC(=S)[CH]CC(=O)O + [H] (hydrogen atom) | 92.3
C-H: NC(=S)C[CH]C(=O)O + [H] (hydrogen atom) | 94.1
O-H: NC(=S)CCC([O])=O + [H] (hydrogen atom) | 111.4

CCCC(C)CC=O

C-C: [CH3] (methyl radical) + [CH2]CC(C)CC=O | 88.6
C-C: [CH2]C (ethyl radical) + [CH2]C(C)CC=O | 88.2
C-C: [CH2]CC + C[CH]CC=O | 87.2
C-C: CCC[CH]CC=O + [CH3] (methyl radical) | 88.2
C-C: C[CH]CCC + [CH2]C=O | 80.9
C-C: [CH2]C(C)CCC + [CH]=O (formyl radical) | 83.7
C-H: [CH2]CCC(C)CC=O + [H] (hydrogen atom) | 101.4
C-H: C[CH]CC(C)CC=O + [H] (hydrogen atom) | 98.3
C-H: CC[CH]C(C)CC=O + [H] (hydrogen atom) | 99.0
C-H: CCC[C](C)CC=O + [H] (hydrogen atom) | 96.7
C-H: [CH2]C(CC=O)CCC + [H] (hydrogen atom) | 101.5
C-H: CCCC(C)[CH]C=O + [H] (hydrogen atom) | 90.1
C-H: CCCC(C)C[C]=O + [H] (hydrogen atom) | 89.0